Calculated conformers of CS(=O)(=O)[C@H]1C=CC2=CC=C[C@H]21 (gas phase, atoms numbered as in the SMILES, hydrogens last, machine-learned potential, ±0.004 eV)

| conformer | shape | energy above the lowest (eV) |
| --- | --- | --- |
| 1 | C1-S2-C5-C6 -61° | 0.000 |
| 2 | C1-S2-C5-C6 60° | 0.129 |
| 3 | C1-S2-C5-C6 176° | 0.130 |